Computed bond dissociation enthalpies of CSC1CCCC1C=O (isolated molecules, 298.15 K, from a machine-learned potential, ±0.5 kcal/mol)

bond: radicals formed | bond dissociation enthalpy (kcal/mol)
C-S: C[S] + O=CC1[CH]CCC1 | 70.6
C-S: methyl radical, [CH3] + O=CC1CCCC1[S] | 74.2
C-C: CSC1[CH]CCC1 + formyl radical, [CH]=O | 80.7
C-H: CSC1CCC[C]1C=O + hydrogen atom, [H] | 86.2
C-H: CSC1CCCC1[C]=O + hydrogen atom, [H] | 89.2
C-H: CS[C]1CCCC1C=O + hydrogen atom, [H] | 89.6
C-H: [CH2]SC1CCCC1C=O + hydrogen atom, [H] | 94.2
C-H: CSC1CC[CH]C1C=O + hydrogen atom, [H] | 96.9
C-H: CSC1[CH]CCC1C=O + hydrogen atom, [H] | 97.3
C-H: CSC1C[CH]CC1C=O + hydrogen atom, [H] | 97.5